Conformers of CC(C)[C@H]1CC[C@@H]2[C@@H]1CCCN2CSc1ccnc2ccccc12 (calculated, gas phase, atoms numbered as in the SMILES, hydrogens last, from a machine-learned potential, ±0.4 kJ/mol)

conformer	shape	ΔE (kJ/mol)
1	C1-C2-C4-C5 68°; C11-N12-C13-S14 62°; N12-C13-S14-C15 93°; C13-S14-C15-C16 -115°; C6 on C7 equatorial; C4 on C8 equatorial; C13 on N12 equatorial	0.00
2	C1-C2-C4-C5 165°; C11-N12-C13-S14 62°; N12-C13-S14-C15 93°; C13-S14-C15-C16 -116°; C6 on C7 equatorial; C4 on C8 equatorial; C13 on N12 equatorial	3.64
3	C1-C2-C4-C5 -64°; C11-N12-C13-S14 -90°; N12-C13-S14-C15 -64°; C13-S14-C15-C16 -88°; C6 on C7 equatorial; C4 on C8 equatorial; C13 on N12 equatorial	7.97
4	C1-C2-C4-C5 159°; C11-N12-C13-S14 69°; N12-C13-S14-C15 -89°; C13-S14-C15-C16 119°; C6 on C7 equatorial; C4 on C8 equatorial; C13 on N12 equatorial	8.32
5	C1-C2-C4-C5 169°; C11-N12-C13-S14 66°; N12-C13-S14-C15 -96°; C13-S14-C15-C16 117°; C6 on C7 equatorial; C4 on C8 equatorial; C13 on N12 equatorial	8.78